**Bond dissociation enthalpy by substituent, computed (isolated molecules, 298.15 K, ±0.02 eV)**

substituent      molecule                            product                                     bond dissociation enthalpy (eV)
dimethylamino    CC(c1ccccc1)N(C)C                   CC(c1c[c]ccc1)N(C)C + [H]                   4.870
hydroxymethyl    CC(CO)c1ccccc1                      CC(CO)c1c[c]ccc1 + [H]                      4.879
propargyl        C#CCC(C)c1ccccc1                    C#CCC(C)c1c[c]ccc1 + [H]                    4.880
acetoxy          CC(=O)OC(C)c1ccccc1                 CC(=O)OC(C)c1c[c]ccc1 + [H]                 4.883
chloromethyl     CC(CCl)c1ccccc1                     CC(CCl)c1c[c]ccc1 + [H]                     4.883
methoxycarbonyl  COC(=O)C(C)c1ccccc1                 COC(=O)C(C)c1c[c]ccc1 + [H]                 4.883
4-nitrophenyl    CC(c1ccccc1)c1ccc([N+](=O)[O-])cc1  CC(c1c[c]ccc1)c1ccc([N+](=O)[O-])cc1 + [H]  4.883
cyanomethyl      CC(CC#N)c1ccccc1                    CC(CC#N)c1c[c]ccc1 + [H]                    4.887

substituent     molecule                product                         bond dissociation enthalpy (eV)
aminomethyl     CC(=O)CNC(=O)NCN        CC(=O)CNC(=O)[N]CN + [H]        4.424
2-hydroxyethyl  CC(=O)CNC(=O)NCCO       CC(=O)CNC(=O)[N]CCO + [H]       4.469
tert-butyl      CC(=O)CNC(=O)NC(C)(C)C  CC(=O)CNC(=O)[N]C(C)(C)C + [H]  4.485
carboxymethyl   CC(=O)CNC(=O)NCC(=O)O   CC(=O)CNC(=O)[N]CC(=O)O + [H]   4.492
methoxymethyl   COCNC(=O)NCC(C)=O       COC[N]C(=O)NCC(C)=O + [H]       4.500
hydroxymethyl   CC(=O)CNC(=O)NCO        CC(=O)CNC(=O)[N]CO + [H]        4.545
H               CC(=O)CNC(N)=O          CC(=O)CNC([NH])=O + [H]         4.696
formyl          CC(=O)CNC(=O)NC=O       CC(=O)CNC(=O)[N]C=O + [H]       5.075